## Conformers (computed, gas phase, atoms numbered as in the SMILES, hydrogens last, machine-learned potential, ±0.004 eV)

### C1CS[C@H]2CCCS[C@H]2C1

conformer	shape	ΔE (eV)
1	C5 on C4 equatorial; S8 on C9 axial; S3 on C4 axial; C10 on C9 equatorial	0.000
2	differs in other angles	0.153
3	differs in other angles	0.180
4	differs in other angles	0.312

### CC(=O)c1nc(C#N)ccc1[C@H](O)COc1ccnnc1

conformer	shape	ΔE (eV)
1	C1-C2-C4-N5 -16°; C10-C11-C12-O13 24°; C11-C12-O13-H28 -174°; C11-C12-C14-O15 179°; C12-C14-O15-C16 -178°	0.000
2	C1-C2-C4-N5 -16°; C10-C11-C12-O13 24°; C11-C12-O13-H28 -174°; C11-C12-C14-O15 179°; C12-C14-O15-C16 -178°	0.024
3	C1-C2-C4-N5 -20°; C10-C11-C12-O13 27°; C11-C12-O13-H28 -162°; C11-C12-C14-O15 166°; C12-C14-O15-C16 86°	0.027
4	C1-C2-C4-N5 24°; C10-C11-C12-O13 103°; C11-C12-O13-H28 74°; C11-C12-C14-O15 -57°; C12-C14-O15-C16 -79°; hydrogen bond O13-H···O3 1.94 Å	0.054
5	C1-C2-C4-N5 -8°; C10-C11-C12-O13 -125°; C11-C12-O13-H28 -65°; C11-C12-C14-O15 -58°; C12-C14-O15-C16 -77°; hydrogen bond O13-H···O3 1.81 Å	0.064

### O=N[C@H](CO)CC1CC1

conformer	shape	ΔE (eV)
1	O1-N2-C3-C4 11°; N2-C3-C4-O5 -73°; C3-C4-O5-H13 72°; N2-C3-C6-C7 -168°; C3-C6-C7-C8 -86°; hydrogen bond O5-H···O1 2.27 Å	0.000
2	O1-N2-C3-C4 12°; N2-C3-C4-O5 -74°; C3-C4-O5-H13 72°; N2-C3-C6-C7 -173°; C3-C6-C7-C8 149°; hydrogen bond O5-H···O1 2.28 Å	0.015
3	O1-N2-C3-C4 -146°; N2-C3-C4-O5 -67°; C3-C4-O5-H13 62°; N2-C3-C6-C7 177°; C3-C6-C7-C8 149°	0.039
4	O1-N2-C3-C4 -123°; N2-C3-C4-O5 67°; C3-C4-O5-H13 -72°; N2-C3-C6-C7 -66°; C3-C6-C7-C8 -81°	0.051
5	O1-N2-C3-C4 6°; N2-C3-C4-O5 -71°; C3-C4-O5-H13 73°; N2-C3-C6-C7 -66°; C3-C6-C7-C8 -154°; hydrogen bond O5-H···O1 2.28 Å	0.053

### CC(C)(CC(=O)c1ccccc1)[C@H](O[C@H]1CNCN1)C(=O)O

conformer	shape	ΔE (eV)
1	C1-C2-C4-C5 -61°; C2-C4-C5-O6 -1°; C4-C5-C7-C8 178°; C1-C2-C13-O14 -64°; C2-C13-O14-C15 163°	0.000
2	C1-C2-C4-C5 -62°; C2-C4-C5-O6 1°; C4-C5-C7-C8 -6°; C1-C2-C13-O14 64°; C2-C13-O14-C15 161°	0.037
3	C1-C2-C4-C5 -66°; C2-C4-C5-O6 6°; C4-C5-C7-C8 174°; C1-C2-C13-O14 -61°; C2-C13-O14-C15 162°	0.041
4	C1-C2-C4-C5 167°; C2-C4-C5-O6 -104°; C4-C5-C7-C8 22°; C1-C2-C13-O14 170°; C2-C13-O14-C15 175°	0.043
5	C1-C2-C4-C5 -69°; C2-C4-C5-O6 -4°; C4-C5-C7-C8 -180°; C1-C2-C13-O14 -71°; C2-C13-O14-C15 139°	0.056